# Bond strengths (calculated, gas phase, 298.15 K, ±0.5 kcal/mol)

## C=CCC(=O)OCN

bond	radicals formed	bond dissociation enthalpy (kcal/mol)
C-C	[CH]=C (vinyl radical) + [CH2]C(=O)OCN	97.7
C-C	[CH2]C=C (allyl radical) + NCO[C]=O	78.4
C-O	C=CC[C]=O + NC[O]	100.5
C-O	C=CCC([O])=O + [CH2]N	88.8
C-N	[CH2]OC(=O)CC=C + [NH2] (amino radical)	92.0
C-H	[CH]=CCC(=O)OCN + [H] (hydrogen atom)	111.2
C-H	C=[C]CC(=O)OCN + [H] (hydrogen atom)	109.8
C-H	C=C[CH]C(=O)OCN + [H] (hydrogen atom)	84.3
C-H	C=CCC(=O)O[CH]N + [H] (hydrogen atom)	98.0
N-H	C=CCC(=O)OC[NH] + [H] (hydrogen atom)	104.8

## C=CCC(=O)OCNC(C)=O

bond	radicals formed	bond dissociation enthalpy (kcal/mol)
C-C	[CH]=C (vinyl radical) + [CH2]C(=O)OCNC(C)=O	96.3
C-C	[CH2]C=C (allyl radical) + CC(=O)NCO[C]=O	79.1
C-O	C=CC[C]=O + CC(=O)NC[O]	100.9
C-O	C=CCC([O])=O + [CH2]NC(C)=O	86.9
C-N	[CH2]OC(=O)CC=C + CC([NH])=O	99.2
C-N	C=CCC(=O)OC[NH] + C[C]=O (acetyl radical)	98.4
C-C	C=CCC(=O)OCN[C]=O + [CH3] (methyl radical)	89.2
C-H	[CH]=CCC(=O)OCNC(C)=O + [H] (hydrogen atom)	111.4
C-H	C=[C]CC(=O)OCNC(C)=O + [H] (hydrogen atom)	109.7
C-H	C=C[CH]C(=O)OCNC(C)=O + [H] (hydrogen atom)	81.4
C-H	C=CCC(=O)O[CH]NC(C)=O + [H] (hydrogen atom)	98.2
N-H	C=CCC(=O)OC[N]C(C)=O + [H] (hydrogen atom)	110.6
C-H	[CH2]C(=O)NCOC(=O)CC=C + [H] (hydrogen atom)	98.6